Reaction thermochemistry (computed, gas phase, 298.15 K, ±3 kJ/mol):

reaction                                                                 type                                       reaction enthalpy (kJ/mol)  ΔG (kJ/mol)
O=C(O)C1COC(OP(=O)(O)O)C1 + O ⇌ O=C(O)C1COC(O)C1 + O=P(O)(O)O            hydrolysis of the phosphate                16                          6
O=C(O)C1COC(OP(=O)(O)O)C1 ⇌ O=P(O)(O)OC1CCCO1 + O=C=O                    loss of carbon dioxide                     -22                         -71
O=C(O)C1COC(O[N+](=O)[O-])C1 + CO ⇌ COC(=O)C1COC(O[N+](=O)[O-])C1 + O    esterification with methanol               -21                         -18
O=C(O)C1COC(O[N+](=O)[O-])C1 + CN ⇌ CNC(=O)C1COC(O[N+](=O)[O-])C1 + O    condensation of the acid with methylamine  -32                         -31
O=C(O)C1COC([N+](=O)[O-])C1 + ClCl ⇌ O=C(O)C1CC([N+](=O)[O-])OC1Cl + Cl  chlorination of a saturated carbon         -128                        -124
O=C(O)C1COC([N+](=O)[O-])C1 + CN ⇌ CNC(=O)C1COC([N+](=O)[O-])C1 + O      condensation of the acid with methylamine  -27                         -21